Torsional profiles of CC[C@@H](N)Cl, computed (isolated molecules, the rest relaxed at each angle, atoms numbered as in the SMILES, hydrogens last, machine-learned potential, ±0.1 kcal/mol)

C1-C2-C3-N4 angle (degrees),relative energy (kcal/mol)
0,5.3
30,2.8
60,0.1
90,1.6
120,3.6
150,1.3
180,0.0
210,2.9
240,5.5
270,2.9
300,0.2
330,2.1